Calculated reaction energies (gas phase, 298.15 K, ±3 kJ/mol)

reaction                                                                      type                                                            reaction enthalpy (kJ/mol)
CC(=O)Nc1cnc(Cl)c([N+](=O)[O-])n1 + O -> CC(=O)Nc1cnc(Cl)cn1 + O[N+](=O)[O-]  reverse of the nitration of the aromatic ring with nitric acid  90
CC(=O)O + Nc1cnc(Cl)cn1 -> CC(=O)Nc1cnc(Cl)cn1 + O                            reverse of the hydrolysis of the C(=O)-N bond                   -3